# Tautomeric equilibria, computed (isolated molecules, 298.15 K, machine-learned potential, ±0.6 kcal/mol)

tautomer A: tautomer B | ΔH (A to B) (kcal/mol) | ΔG (A to B) (kcal/mol)
- OC(O)=CC=CC=Nc1ccc(Cl)cc1: O=C(O)CC=CC=Nc1ccc(Cl)cc1 | -18.0 | -18.0
- O=C(O)C=CCC=Nc1ccc(Cl)cc1: O=C(O)CC=CC=Nc1ccc(Cl)cc1 | -3.0 | -3.1
- O=C(O)C=CC=CNc1ccc(Cl)cc1: O=C(O)CC=CC=Nc1ccc(Cl)cc1 | 1.8 | 1.7
- C#CC1=NC(=S)CC(C(F)(F)F)=N1: C#Cc1nc(S)cc(C(F)(F)F)n1 | -27.7 | -27.5
- C#Cc1nc(C(F)(F)F)cc(=S)[nH]1: C#Cc1nc(S)cc(C(F)(F)F)n1 | -0.3 | -0.5
- C#Cc1nc(=S)cc(C(F)(F)F)[nH]1: C#Cc1nc(S)cc(C(F)(F)F)n1 | -11.6 | -11.3
- OC(C=CCS)=CCc1ccccc1: O=C(C=CCS)CCc1ccccc1 | -9.3 | -9.1